Computed conformers (isolated molecules, atoms numbered as in the SMILES, hydrogens last, ±0.4 kJ/mol):

C#C[C@@H]1CC[C@@H](COC)C1=O

conformer: shape | relative energy (kJ/mol)
- 1: C5-C6-C7-O8 56°; C6-C7-O8-C9 173° | 0.0
- 2: C5-C6-C7-O8 -64°; C6-C7-O8-C9 179° | 3.2
- 3: C5-C6-C7-O8 -59°; C6-C7-O8-C9 -74° | 8.2
- 4: C5-C6-C7-O8 -62°; C6-C7-O8-C9 -72° | 9.6

C#C[C@@H]1CC[C@@H](Cc2ccccc2)C1=O

- 1: C5-C6-C7-C8 54°; C6-C7-C8-C9 82° | 0.0
- 2: C5-C6-C7-C8 52°; C6-C7-C8-C9 -94° | 2.1
- 3: C5-C6-C7-C8 -64°; C6-C7-C8-C9 101° | 2.6
- 4: C5-C6-C7-C8 -68°; C6-C7-C8-C9 105° | 6.2

C#C[C@@H]1CC[C@@H](N)C1=O

conformer: shape; relative energy (kJ/mol)
- 1: C5-C6-N7-H17 153°; 0.0
- 2: C5-C6-N7-H17 58°; 0.8
- 3: C5-C6-N7-H17 -72°; 4.4
- 4: C5-C6-N7-H17 53°; 7.8

C#C[C@@H]1CC[C@H](N)C1=O

- 1: C5-C6-N7-H17 -58°; 0.0
- 2: C5-C6-N7-H17 -152°; 1.5
- 3: C5-C6-N7-H17 73°; 3.3
- 4: C5-C6-N7-H17 61°; 17.9

C#C[C@@H]1CC[C@@H](S(C)(=O)=O)C1=O

- 1: C5-C6-S7-C8 -177°; 0.0
- 2: C5-C6-S7-C8 -176°; 0.1
- 3: C5-C6-S7-C8 83°; 17.8
- 4: C5-C6-S7-C8 -59°; 18.4
- 5: C5-C6-S7-C8 -69°; 19.3

C#C[C@@H]1CC[C@H](S(C)(=O)=O)C1=O

- 1: C5-C6-S7-C8 180°; 0.0
- 2: C5-C6-S7-C8 177°; 4.3
- 3: C5-C6-S7-C8 -82°; 11.6
- 4: C5-C6-S7-C8 71°; 19.9